Computed conformers (gas phase, atoms numbered as in the SMILES, hydrogens last, ±0.4 kJ/mol)

CC[C@@H]1CC[C@@H](C(C)C)C1=O:

conformer	shape	energy above the lowest (kJ/mol)
1	C1-C2-C3-C4 -64°; C5-C6-C7-C8 60°	0.00
2	C1-C2-C3-C4 58°; C5-C6-C7-C8 -65°	1.70
3	C1-C2-C3-C4 -63°; C5-C6-C7-C8 -169°	2.97
4	C1-C2-C3-C4 -166°; C5-C6-C7-C8 -65°	3.16
5	C1-C2-C3-C4 59°; C5-C6-C7-C8 -169°	4.61

CC[C@@H]1CC[C@H](C(C)C)C1=O:

conformer	shape	energy above the lowest (kJ/mol)
1	C1-C2-C3-C4 -72°; C5-C6-C7-C8 -60°	0.00
2	C1-C2-C3-C4 -176°; C5-C6-C7-C8 -61°	0.45
3	C1-C2-C3-C4 59°; C5-C6-C7-C8 72°	1.80
4	C1-C2-C3-C4 54°; C5-C6-C7-C8 64°	2.18
5	C1-C2-C3-C4 -75°; C5-C6-C7-C8 46°	3.03

CC(=O)N[C@H]1C=C[C@@H](CCl)C=C1:

conformer	shape	energy above the lowest (kJ/mol)
1	C1-C2-N4-C5 172°; C2-N4-C5-C6 148°; C7-C8-C9-Cl10 63°	0.00
2	C1-C2-N4-C5 -175°; C2-N4-C5-C6 84°; C7-C8-C9-Cl10 -172°	2.40
3	C1-C2-N4-C5 -174°; C2-N4-C5-C6 91°; C7-C8-C9-Cl10 -64°	3.10
4	C1-C2-N4-C5 -177°; C2-N4-C5-C6 -64°; C7-C8-C9-Cl10 -171°	9.92